# Vibrations (calculated, isolated molecules, harmonic)

## C[C@@H]1CCCC[C@H](NS(=O)(=O)c2cn[nH]c2)C[C@@H]1C, C13H23N3O2S

Frequencies (harmonic, cm-1): 11, 29, 40, 62, 84, 109, 148, 154, 163, 182, 212, 231, 240, 250, 289, 313, 321, 344, 354, 368, 389, 407, 443, 467, 489, 492, 521, 549, 564, 578, 608, 648, 665, 692, 721, 785, 830, 846, 853, 878, 888, 902, 935, 936, 946, 960, 982, 991, 1006, 1011, 1047, 1054, 1061, 1075, 1090, 1133, 1138, 1152, 1160, 1173, 1187, 1197, 1210, 1216, 1248, 1266, 1290, 1293, 1304, 1309, 1327, 1350, 1360, 1372, 1375, 1377, 1386, 1390, 1399, 1401, 1409, 1412, 1417, 1423, 1427, 1452, 1488, 1490, 1492, 1493, 1500, 1503, 1505, 1506, 1516, 1522, 1578, 3002, 3013, 3014, 3017, 3024, 3026, 3028, 3030, 3041, 3055, 3062, 3067, 3070, 3074, 3096, 3098, 3099, 3110, 3120, 3263, 3279, 3571, 3680
Zero-point energy: 958 kJ/mol
Entropy at 298.15 K (vibrations below 60 cm^-1 counted as 60): 581.7 J/(mol K)
Rotational constants (GHz): 0.543, 0.218, 0.178

## C[C@@H]1CCCC[C@@]1(/C=N/c1ccno1)N(C)C, C13H21N3O

Frequencies (harmonic, cm-1): 19, 46, 67, 87, 102, 129, 178, 186, 218, 224, 245, 259, 264, 288, 317, 331, 368, 379, 401, 409, 440, 456, 507, 526, 554, 576, 634, 702, 708, 787, 806, 818, 839, 884, 906, 913, 915, 927, 939, 955, 988, 1002, 1008, 1021, 1029, 1045, 1068, 1078, 1094, 1118, 1122, 1132, 1160, 1178, 1190, 1220, 1229, 1243, 1260, 1273, 1297, 1303, 1318, 1342, 1358, 1372, 1376, 1382, 1395, 1397, 1405, 1414, 1448, 1476, 1478, 1491, 1494, 1496, 1502, 1506, 1508, 1510, 1512, 1522, 1528, 1635, 1679, 2961, 2971, 3014, 3017, 3027, 3032, 3038, 3045, 3068, 3075, 3078, 3084, 3092, 3099, 3103, 3109, 3127, 3128, 3136, 3252, 3293
Zero-point energy: 871 kJ/mol
Entropy at 298.15 K (vibrations below 60 cm^-1 counted as 60): 537.0 J/(mol K)
Rotational constants (GHz): 0.721, 0.304, 0.276

## C[C@@H]1CCCC[C@@H]1C(=O)C[C@H]1[C@H](P(C)C)CC[C@@]2(CCO)C[C@@H]12, C20H35O2P

Frequencies (harmonic, cm-1): 8, 23, 35, 49, 65, 72, 94, 110, 124, 141, 154, 168, 173, 190, 194, 203, 210, 231, 237, 249, 268, 281, 287, 298, 311, 317, 345, 373, 380, 393, 413, 430, 449, 474, 503, 531, 542, 549, 577, 594, 658, 692, 698, 726, 734, 763, 766, 781, 820, 830, 855, 860, 861, 869, 880, 890, 896, 911, 921, 929, 934, 947, 965, 972, 976, 987, 987, 1008, 1011, 1043, 1052, 1056, 1065, 1077, 1097, 1103, 1104, 1105, 1115, 1126, 1130, 1151, 1163, 1171, 1181, 1200, 1214, 1222, 1247, 1255, 1265, 1269, 1274, 1286, 1314, 1320, 1320, 1324, 1331, 1342, 1346, 1354, 1367, 1370, 1375, 1380, 1386, 1391, 1394, 1396, 1402, 1412, 1416, 1429, 1431, 1438, 1450, 1466, 1469, 1473, 1476, 1482, 1486, 1490, 1494, 1497, 1502, 1503, 1505, 1505, 1512, 1518, 1758, 2991, 2993, 3006, 3010, 3010, 3014, 3016, 3022, 3024, 3025, 3026, 3031, 3032, 3035, 3041, 3042, 3060, 3064, 3068, 3073, 3074, 3079, 3083, 3089, 3095, 3098, 3109, 3111, 3112, 3126, 3129, 3129, 3166, 3212, 3675
Zero-point energy: 1369 kJ/mol
Entropy at 298.15 K (vibrations below 60 cm^-1 counted as 60): 692.6 J/(mol K)
Rotational constants (GHz): 0.408, 0.131, 0.116

## C[C@@H]1CCCC[C@@H]1C(F)F, C8H14F2

Frequencies (harmonic, cm-1): 78, 107, 162, 177, 230, 267, 299, 326, 381, 423, 467, 499, 520, 577, 628, 792, 820, 864, 874, 922, 956, 998, 1006, 1025, 1076, 1086, 1095, 1110, 1120, 1165, 1187, 1194, 1236, 1274, 1288, 1317, 1340, 1354, 1370, 1375, 1391, 1395, 1399, 1407, 1422, 1449, 1488, 1493, 1496, 1510, 1516, 1519, 3020, 3020, 3024, 3032, 3033, 3041, 3056, 3071, 3078, 3084, 3091, 3095, 3112, 3119
Zero-point energy: 558 kJ/mol
Entropy at 298.15 K (vibrations below 60 cm^-1 counted as 60): 401.1 J/(mol K)
Rotational constants (GHz): 2.078, 0.965, 0.763

## C[C@@H]1CCCC[C@H]1/C=C\c1cccc(P(C)C)c1, C17H25P

Frequencies (harmonic, cm-1): 10, 28, 39, 52, 91, 112, 121, 155, 186, 204, 217, 220, 236, 261, 266, 280, 303, 327, 340, 362, 387, 395, 431, 444, 458, 498, 511, 546, 591, 675, 677, 698, 716, 729, 754, 793, 814, 826, 840, 855, 874, 886, 892, 913, 925, 930, 933, 953, 966, 986, 993, 999, 1009, 1014, 1058, 1072, 1090, 1106, 1117, 1126, 1131, 1168, 1183, 1190, 1220, 1242, 1249, 1280, 1283, 1300, 1312, 1318, 1324, 1327, 1338, 1348, 1370, 1378, 1385, 1388, 1395, 1414, 1439, 1443, 1466, 1467, 1476, 1481, 1486, 1490, 1493, 1502, 1504, 1506, 1510, 1613, 1635, 1691, 2984, 3005, 3009, 3016, 3021, 3025, 3025, 3028, 3028, 3063, 3064, 3073, 3078, 3098, 3114, 3116, 3117, 3118, 3125, 3129, 3150, 3164, 3176, 3197, 3206
Zero-point energy: 994 kJ/mol
Entropy at 298.15 K (vibrations below 60 cm^-1 counted as 60): 581.9 J/(mol K)
Rotational constants (GHz): 0.504, 0.253, 0.197

## C[C@@H]1CCCC[C@@H]1/C=N/[C@H]1CCNC1, C12H22N2

Frequencies (harmonic, cm-1): 17, 30, 65, 79, 90, 155, 207, 228, 239, 289, 303, 321, 359, 404, 410, 441, 468, 512, 559, 584, 621, 671, 778, 812, 824, 858, 887, 892, 897, 912, 949, 962, 984, 989, 995, 1005, 1018, 1032, 1051, 1062, 1104, 1110, 1118, 1123, 1129, 1142, 1162, 1194, 1216, 1231, 1251, 1254, 1269, 1287, 1295, 1315, 1320, 1331, 1338, 1341, 1349, 1364, 1374, 1388, 1389, 1398, 1403, 1416, 1430, 1441, 1486, 1488, 1495, 1496, 1501, 1504, 1510, 1512, 1528, 1712, 2973, 2980, 2996, 3000, 3001, 3016, 3020, 3022, 3029, 3030, 3059, 3065, 3073, 3073, 3075, 3082, 3093, 3100, 3102, 3109, 3130, 3538
Zero-point energy: 869 kJ/mol
Entropy at 298.15 K (vibrations below 60 cm^-1 counted as 60): 491.9 J/(mol K)
Rotational constants (GHz): 1.477, 0.312, 0.283